## Computed tautomeric equilibria (isolated molecules, 298.15 K, machine-learned potential, ±0.4 kcal/mol)

tautomer A	tautomer B	ΔH (A to B) (kcal/mol)	ΔG (A to B) (kcal/mol)	B at equilibrium (%)
C=CCOC(O)=COO	C=CCOC(=O)COO	-25.6	-24.4	>99